# Conformers, computed (isolated molecules, atoms numbered as in the SMILES, hydrogens last, from a machine-learned potential, ±0.4 kJ/mol)

## O=C(S)CO

| conformer | shape | ΔE (kJ/mol) |
| --- | --- | --- |
| 1 | O1-C2-S3-H6 0°; O1-C2-C4-O5 0°; C2-C4-O5-H9 0°; hydrogen bond O5-H···O1 2.07 Å | 0.00 |
| 2 | O1-C2-S3-H6 -180°; O1-C2-C4-O5 0°; C2-C4-O5-H9 1°; hydrogen bond O5-H···O1 2.05 Å | 1.48 |
| 3 | O1-C2-S3-H6 3°; O1-C2-C4-O5 -175°; C2-C4-O5-H9 77° | 4.53 |
| 4 | O1-C2-S3-H6 -178°; O1-C2-C4-O5 -163°; C2-C4-O5-H9 78° | 6.94 |
| 5 | O1-C2-S3-H6 180°; O1-C2-C4-O5 -177°; C2-C4-O5-H9 -176° | 9.49 |

## COC(=O)[C@@H](O)C(=O)C[S@@](C)=O

| conformer | shape | ΔE (kJ/mol) |
| --- | --- | --- |
| 1 | C1-O2-C3-O4 3°; O2-C3-C5-O6 82°; C3-C5-O6-H17 168°; C3-C5-C7-O8 90°; C5-C7-C9-S10 -91°; hydrogen bond O6-H···O12 1.81 Å | 0.00 |
| 2 | C1-O2-C3-O4 5°; O2-C3-C5-O6 -26°; C3-C5-O6-H17 115°; C3-C5-C7-O8 -127°; C5-C7-C9-S10 -106°; hydrogen bond O6-H···O8 2.02 Å | 2.61 |
| 3 | C1-O2-C3-O4 1°; O2-C3-C5-O6 177°; C3-C5-O6-H17 55°; C3-C5-C7-O8 133°; C5-C7-C9-S10 -74°; hydrogen bond O6-H···O12 1.80 Å | 5.33 |
| 4 | C1-O2-C3-O4 5°; O2-C3-C5-O6 41°; C3-C5-O6-H17 43°; C3-C5-C7-O8 94°; C5-C7-C9-S10 58°; hydrogen bond O6-H···O12 1.88 Å | 5.54 |

## COC(=O)[C@@H](O)C(=O)C[S@](C)=O

| conformer | shape | ΔE (kJ/mol) |
| --- | --- | --- |
| 1 | C1-O2-C3-O4 -7°; O2-C3-C5-O6 -172°; C3-C5-O6-H17 -7°; C3-C5-C7-O8 94°; C5-C7-C9-S10 91°; hydrogen bond O6-H···O4 2.00 Å | 0.00 |
| 2 | C1-O2-C3-O4 -1°; O2-C3-C5-O6 123°; C3-C5-O6-H17 67°; C3-C5-C7-O8 46°; C5-C7-C9-S10 80°; hydrogen bond O6-H···O12 1.78 Å | 0.28 |
| 3 | C1-O2-C3-O4 -2°; O2-C3-C5-O6 -159°; C3-C5-O6-H17 34°; C3-C5-C7-O8 78°; C5-C7-C9-S10 72°; hydrogen bond O6-H···O12 2.21 Å | 6.44 |
| 4 | C1-O2-C3-O4 -9°; O2-C3-C5-O6 -179°; C3-C5-O6-H17 -3°; C3-C5-C7-O8 93°; C5-C7-C9-S10 56°; hydrogen bond O6-H···O4 1.99 Å | 8.51 |
| 5 | C1-O2-C3-O4 2°; O2-C3-C5-O6 86°; C3-C5-O6-H17 167°; C3-C5-C7-O8 88°; C5-C7-C9-S10 -94°; hydrogen bond O6-H···O12 1.80 Å | 9.72 |

## CO/C(=C/[C@@H](N)c1cc[nH]n1)c1cnn[nH]1

| conformer | shape | ΔE (kJ/mol) |
| --- | --- | --- |
| 1 | C1-O2-C3-C4 -4°; C3-C4-C5-N6 76°; C4-C5-N6-H22 48°; C4-C5-C7-C8 46°; O2-C3-C12-C13 -26°; hydrogen bond N16-H···N6 1.92 Å | 0.00 |
| 2 | C1-O2-C3-C4 2°; C3-C4-C5-N6 -68°; C4-C5-N6-H22 -179°; C4-C5-C7-C8 27°; O2-C3-C12-C13 25°; hydrogen bond N16-H···N6 1.91 Å | 2.82 |
| 3 | C1-O2-C3-C4 -4°; C3-C4-C5-N6 75°; C4-C5-N6-H22 169°; C4-C5-C7-C8 -42°; O2-C3-C12-C13 -24°; hydrogen bond N16-H···N6 1.92 Å | 5.10 |
| 4 | C1-O2-C3-C4 3°; C3-C4-C5-N6 135°; C4-C5-N6-H22 54°; C4-C5-C7-C8 -119°; O2-C3-C12-C13 41°; hydrogen bond N16-H···N11 1.94 Å | 6.63 |
| 5 | C1-O2-C3-C4 -120°; C3-C4-C5-N6 143°; C4-C5-N6-H22 -57°; C4-C5-C7-C8 -93°; O2-C3-C12-C13 32°; hydrogen bond N16-H···N11 1.93 Å | 9.54 |

## CO/C(=C\[C@@H](N)c1cc[nH]n1)c1cnn[nH]1

| conformer | shape | ΔE (kJ/mol) |
| --- | --- | --- |
| 1 | C1-O2-C3-C4 97°; C3-C4-C5-N6 124°; C4-C5-N6-H22 59°; C4-C5-C7-C8 -147°; O2-C3-C12-C13 161° | 0.00 |
| 2 | C1-O2-C3-C4 -84°; C3-C4-C5-N6 99°; C4-C5-N6-H22 171°; C4-C5-C7-C8 50°; O2-C3-C12-C13 -170° | 1.79 |
| 3 | C1-O2-C3-C4 -82°; C3-C4-C5-N6 99°; C4-C5-N6-H22 61°; C4-C5-C7-C8 65°; O2-C3-C12-C13 -173° | 2.12 |
| 4 | C1-O2-C3-C4 -85°; C3-C4-C5-N6 102°; C4-C5-N6-H22 177°; C4-C5-C7-C8 87°; O2-C3-C12-C13 -169° | 2.54 |
| 5 | C1-O2-C3-C4 96°; C3-C4-C5-N6 120°; C4-C5-N6-H22 69°; C4-C5-C7-C8 116°; O2-C3-C12-C13 163° | 2.97 |

## NC(=O)CNc1cccc(C(=O)O)c1

| conformer | shape | ΔE (kJ/mol) |
| --- | --- | --- |
| 1 | H15-N1-C2-O3 174°; N1-C2-C4-N5 21°; C2-C4-N5-C6 84°; C4-N5-C6-C7 -20°; C9-C10-C11-O12 -180° | 0.00 |
| 2 | H15-N1-C2-O3 174°; N1-C2-C4-N5 20°; C2-C4-N5-C6 84°; C4-N5-C6-C7 -20°; C9-C10-C11-O12 0° | 1.23 |
| 3 | H15-N1-C2-O3 174°; N1-C2-C4-N5 18°; C2-C4-N5-C6 85°; C4-N5-C6-C7 162°; C9-C10-C11-O12 0° | 2.07 |
| 4 | H15-N1-C2-O3 176°; N1-C2-C4-N5 15°; C2-C4-N5-C6 86°; C4-N5-C6-C7 161°; C9-C10-C11-O12 -180° | 3.09 |
| 5 | H15-N1-C2-O3 174°; N1-C2-C4-N5 164°; C2-C4-N5-C6 161°; C4-N5-C6-C7 20°; C9-C10-C11-O12 1° | 6.03 |